## Conformers, computed (isolated molecules, atoms numbered as in the SMILES, hydrogens last, ±0.1 kcal/mol)

### NC(=O)[C@H](Cl)CCc1ccc(C(F)(F)F)cc1

| conformer | shape | relative energy (kcal/mol) |
| --- | --- | --- |
| 1 | H18-N1-C2-O3 6°; N1-C2-C4-Cl5 28°; C2-C4-C6-C7 -65°; C4-C6-C7-C8 -65°; C6-C7-C8-C9 -78° | 0.00 |
| 2 | H18-N1-C2-O3 177°; N1-C2-C4-Cl5 5°; C2-C4-C6-C7 -171°; C4-C6-C7-C8 58°; C6-C7-C8-C9 -107° | 0.01 |
| 3 | H18-N1-C2-O3 -173°; N1-C2-C4-Cl5 1°; C2-C4-C6-C7 79°; C4-C6-C7-C8 -53°; C6-C7-C8-C9 -60° | 0.17 |
| 4 | H18-N1-C2-O3 2°; N1-C2-C4-Cl5 -1°; C2-C4-C6-C7 61°; C4-C6-C7-C8 -175°; C6-C7-C8-C9 -97° | 0.36 |

### NC(=O)CC[C@H](Cl)[C@@H]1CO1

| conformer | shape | relative energy (kcal/mol) |
| --- | --- | --- |
| 1 | H11-N1-C2-O3 -13°; N1-C2-C4-C5 -159°; C2-C4-C5-C6 82°; C4-C5-C6-Cl7 69°; C5-C6-C8-C9 150° | 0.00 |
| 2 | H11-N1-C2-O3 3°; N1-C2-C4-C5 169°; C2-C4-C5-C6 -65°; C4-C5-C6-Cl7 -62°; C5-C6-C8-C9 138° | 0.14 |
| 3 | H11-N1-C2-O3 176°; N1-C2-C4-C5 -150°; C2-C4-C5-C6 79°; C4-C5-C6-Cl7 66°; C5-C6-C8-C9 -86° | 0.75 |
| 4 | H11-N1-C2-O3 13°; N1-C2-C4-C5 113°; C2-C4-C5-C6 -74°; C4-C5-C6-Cl7 75°; C5-C6-C8-C9 150°; hydrogen bond N1-H···O10 2.21 Å | 1.04 |
| 5 | H11-N1-C2-O3 -173°; N1-C2-C4-C5 -169°; C2-C4-C5-C6 -175°; C4-C5-C6-Cl7 -62°; C5-C6-C8-C9 -90° | 1.05 |

### NC(=O)CC[C@H](Cl)C=O

| conformer | shape | relative energy (kcal/mol) |
| --- | --- | --- |
| 1 | H10-N1-C2-O3 -1°; N1-C2-C4-C5 178°; C2-C4-C5-C6 -65°; C4-C5-C6-Cl7 -61°; C5-C6-C8-O9 -9° | 0.00 |
| 2 | H10-N1-C2-O3 -6°; N1-C2-C4-C5 -106°; C2-C4-C5-C6 62°; C4-C5-C6-Cl7 -177°; C5-C6-C8-O9 -88°; hydrogen bond N1-H···O9 2.26 Å | 0.00 |
| 3 | H10-N1-C2-O3 9°; N1-C2-C4-C5 161°; C2-C4-C5-C6 -79°; C4-C5-C6-Cl7 178°; C5-C6-C8-O9 -101° | 0.67 |
| 4 | H10-N1-C2-O3 -4°; N1-C2-C4-C5 -171°; C2-C4-C5-C6 -177°; C4-C5-C6-Cl7 60°; C5-C6-C8-O9 -15° | 1.47 |